Calculated bond lengths and angles (isolated molecules, atoms numbered as in the SMILES, hydrogens last)

c1cc2c(cn1)CC[C@H]1CCCC[C@H]21

bond: length (Å)
- C1:C2: 1.386
- C2:C3: 1.396
- C3:C4: 1.398
- C4:C5: 1.396
- C5:N6: 1.331
- C4-C7: 1.508
- C7-C8: 1.521
- C8-C9: 1.521
- C9-C10: 1.524
- C10-C11: 1.524
- C11-C12: 1.524
- C12-C13: 1.526
- C13-C14: 1.529
- N6:C1: 1.336
- C14-C9: 1.531
- C14-C3: 1.516
- C1-H15: 1.083
- C2-H16: 1.080
- C5-H17: 1.085
- C7-H18: 1.091
- C7-H19: 1.094
- C8-H20: 1.092
- C8-H21: 1.094
- C9-H22: 1.099
- C10-H23: 1.096
- C10-H24: 1.092
- C11-H25: 1.094
- C11-H26: 1.091
- C12-H27: 1.091
- C12-H28: 1.094
- C13-H29: 1.090
- C13-H30: 1.095
- C14-H31: 1.099

angle: value (degrees)
- C2-C1-N6: 123.6
- C1-C2-C3: 120.1
- C2-C3-C4: 116.9
- C2-C3-C14: 121.6
- C4-C3-C14: 121.4
- C3-C4-C5: 118.1
- C3-C4-C7: 122.5
- C5-C4-C7: 119.3
- C4-C5-N6: 125.2
- C5-N6-C1: 116.1
- C4-C7-C8: 112.2
- C7-C8-C9: 110.2
- C8-C9-C10: 112.8
- C8-C9-C14: 109.9

c1cc2c(cn1)CC[C@H]1CCCC[C@@H]21

bond: length (Å)
- C1:C2: 1.384
- C2:C3: 1.396
- C3:C4: 1.395
- C4:C5: 1.397
- C5:N6: 1.331
- C4-C7: 1.508
- C7-C8: 1.524
- C8-C9: 1.527
- C9-C10: 1.528
- C10-C11: 1.525
- C11-C12: 1.524
- C12-C13: 1.524
- C13-C14: 1.537
- N6:C1: 1.338
- C14-C9: 1.534
- C14-C3: 1.508
- C1-H15: 1.082
- C2-H16: 1.083
- C5-H17: 1.085
- C7-H18: 1.094
- C7-H19: 1.091
- C8-H20: 1.092
- C8-H21: 1.092
- C9-H22: 1.096
- C10-H23: 1.092
- C10-H24: 1.094
- C11-H25: 1.091
- C11-H26: 1.093
- C12-H27: 1.091
- C12-H28: 1.094
- C13-H29: 1.093
- C13-H30: 1.091
- C14-H31: 1.096

angle: value (degrees)
- C2-C1-N6: 123.3
- C1-C2-C3: 119.9
- C2-C3-C4: 117.5
- C2-C3-C14: 120.4
- C4-C3-C14: 122.0
- C3-C4-C5: 117.8
- C3-C4-C7: 122.2
- C5-C4-C7: 120.0
- C4-C5-N6: 125.1
- C5-N6-C1: 116.4
- C4-C7-C8: 112.5
- C7-C8-C9: 110.2
- C8-C9-C10: 113.2
- C8-C9-C14: 110.2

Cn1cc(NO)nc1Cc1cc(C(C)(C)C)ccc1Cl

bond: length (Å)
- C1-N2: 1.446
- N2:C3: 1.385
- C3:C4: 1.365
- C4-N5: 1.406
- N5-O6: 1.428
- C4:N7: 1.365
- N7:C8: 1.322
- C8-C9: 1.490
- C9-C10: 1.513
- C10:C11: 1.394
- C11:C12: 1.395
- C12-C13: 1.524
- C13-C14: 1.526
- C13-C15: 1.533
- C13-C16: 1.533
- C12:C17: 1.396
- C17:C18: 1.389
- C18:C19: 1.388
- C19-Cl20: 1.739
- C8:N2: 1.354
- C19:C10: 1.394
- C1-H21: 1.090
- C1-H22: 1.087
- C1-H23: 1.087
- C3-H24: 1.073
- N5-H25: 1.013
- O6-H26: 0.959
- C9-H27: 1.089
- C9-H28: 1.089
- C11-H29: 1.084
- C14-H30: 1.090
- C14-H31: 1.090
- C14-H32: 1.090
- C15-H33: 1.091
- C15-H34: 1.090
- C15-H35: 1.091
- C16-H36: 1.090
- C16-H37: 1.091
- C16-H38: 1.089
- C17-H39: 1.079
- C18-H40: 1.080

angle: value (degrees)
- C1-N2-C3: 125.6
- C1-N2-C8: 127.0
- C3-N2-C8: 107.2
- N2-C3-C4: 104.6
- C3-C4-N5: 129.4
- C3-C4-N7: 111.5
- N5-C4-N7: 119.0
- C4-N5-O6: 109.2
- C4-N7-C8: 104.9
- N7-C8-C9: 124.9
- N7-C8-N2: 111.8
- C9-C8-N2: 123.2
- C8-C9-C10: 111.2
- C9-C10-C11: 118.9

C[C@H](Cc1ccc(S)cn1)N1CCCC[C@H]2CCC[C@H]21

bond: length (Å)
- C1-C2: 1.528
- C2-C3: 1.529
- C3-C4: 1.502
- C4:C5: 1.395
- C5:C6: 1.385
- C6:C7: 1.392
- C7-S8: 1.773
- C7:C9: 1.393
- C9:N10: 1.333
- C2-N11: 1.468
- N11-C12: 1.465
- C12-C13: 1.521
- C13-C14: 1.521
- C14-C15: 1.525
- C15-C16: 1.527
- C16-C17: 1.543
- C17-C18: 1.523
- C18-C19: 1.523
- C19-C20: 1.532
- N10:C4: 1.338
- C20-N11: 1.458
- C20-C16: 1.566
- C1-H21: 1.090
- C1-H22: 1.090
- C1-H23: 1.090
- C2-H24: 1.087
- C3-H25: 1.092
- C3-H26: 1.092
- C5-H27: 1.081
- C6-H28: 1.081
- S8-H29: 1.338
- C9-H30: 1.083
- C12-H31: 1.090
- C12-H32: 1.100
- C13-H33: 1.094
- C13-H34: 1.092
- C14-H35: 1.092
- C14-H36: 1.095
- C15-H37: 1.093
- C15-H38: 1.094
- C16-H39: 1.093
- C17-H40: 1.089
- C17-H41: 1.093
- C18-H42: 1.093
- C18-H43: 1.089
- C19-H44: 1.089
- C19-H45: 1.094
- C20-H46: 1.104

angle: value (degrees)
- C1-C2-C3: 111.8
- C1-C2-N11: 115.1
- C3-C2-N11: 109.9
- C2-C3-C4: 111.1
- C3-C4-C5: 122.0
- C3-C4-N10: 116.1
- C5-C4-N10: 121.9
- C4-C5-C6: 119.5
- C5-C6-C7: 118.7
- C6-C7-S8: 122.6
- C6-C7-C9: 117.9
- S8-C7-C9: 119.5
- C7-C9-N10: 123.7
- C9-N10-C4: 118.4

C[C@H](Cc1ccc(S)cn1)N1CCCC[C@H]2CCC[C@@H]21

bond: length (Å)
- C1-C2: 1.522
- C2-C3: 1.543
- C3-C4: 1.499
- C4:C5: 1.394
- C5:C6: 1.386
- C6:C7: 1.392
- C7-S8: 1.761
- C7:C9: 1.395
- C9:N10: 1.330
- C2-N11: 1.465
- N11-C12: 1.462
- C12-C13: 1.538
- C13-C14: 1.525
- C14-C15: 1.522
- C15-C16: 1.523
- C16-C17: 1.527
- C17-C18: 1.522
- C18-C19: 1.535
- C19-C20: 1.553
- N10:C4: 1.340
- C20-N11: 1.459
- C20-C16: 1.541
- C1-H21: 1.088
- C1-H22: 1.090
- C1-H23: 1.091
- C2-H24: 1.091
- C3-H25: 1.092
- C3-H26: 1.091
- C5-H27: 1.081
- C6-H28: 1.082
- S8-H29: 1.337
- C9-H30: 1.084
- C12-H31: 1.089
- C12-H32: 1.094
- C13-H33: 1.093
- C13-H34: 1.091
- C14-H35: 1.092
- C14-H36: 1.094
- C15-H37: 1.095
- C15-H38: 1.093
- C16-H39: 1.096
- C17-H40: 1.095
- C17-H41: 1.090
- C18-H42: 1.091
- C18-H43: 1.089
- C19-H44: 1.089
- C19-H45: 1.090
- C20-H46: 1.103

angle: value (degrees)
- C1-C2-C3: 111.1
- C1-C2-N11: 111.3
- C3-C2-N11: 114.6
- C2-C3-C4: 111.6
- C3-C4-C5: 122.4
- C3-C4-N10: 116.1
- C5-C4-N10: 121.5
- C4-C5-C6: 119.7
- C5-C6-C7: 118.8
- C6-C7-S8: 119.3
- C6-C7-C9: 117.7
- S8-C7-C9: 123.0
- C7-C9-N10: 123.7
- C9-N10-C4: 118.6

C[C@H](Cc1ccc(S)cn1)N1CCCC[C@@H]2CCC[C@H]21

bond: length (Å)
- C1-C2: 1.529
- C2-C3: 1.532
- C3-C4: 1.502
- C4:C5: 1.395
- C5:C6: 1.386
- C6:C7: 1.391
- C7-S8: 1.768
- C7:C9: 1.394
- C9:N10: 1.332
- C2-N11: 1.472
- N11-C12: 1.464
- C12-C13: 1.529
- C13-C14: 1.530
- C14-C15: 1.529
- C15-C16: 1.523
- C16-C17: 1.526
- C17-C18: 1.531
- C18-C19: 1.545
- C19-C20: 1.538
- N10:C4: 1.339
- C20-N11: 1.458
- C20-C16: 1.538
- C1-H21: 1.090
- C1-H22: 1.091
- C1-H23: 1.090
- C2-H24: 1.088
- C3-H25: 1.091
- C3-H26: 1.091
- C5-H27: 1.081
- C6-H28: 1.081
- S8-H29: 1.337
- C9-H30: 1.083
- C12-H31: 1.102
- C12-H32: 1.088
- C13-H33: 1.092
- C13-H34: 1.091
- C14-H35: 1.092
- C14-H36: 1.092
- C15-H37: 1.093
- C15-H38: 1.094
- C16-H39: 1.096
- C17-H40: 1.094
- C17-H41: 1.090
- C18-H42: 1.089
- C18-H43: 1.089
- C19-H44: 1.091
- C19-H45: 1.089
- C20-H46: 1.107

angle: value (degrees)
- C1-C2-C3: 111.6
- C1-C2-N11: 114.8
- C3-C2-N11: 110.2
- C2-C3-C4: 111.7
- C3-C4-C5: 121.8
- C3-C4-N10: 116.5
- C5-C4-N10: 121.7
- C4-C5-C6: 119.7
- C5-C6-C7: 118.6
- C6-C7-S8: 123.2
- C6-C7-C9: 117.8
- S8-C7-C9: 118.9
- C7-C9-N10: 123.7
- C9-N10-C4: 118.4